## Tautomeric equilibria, calculated (gas phase, 298.15 K, ±2 kJ/mol)

tautomer A: tautomer B, ΔH (A to B) (kJ/mol), ΔG (A to B) (kJ/mol), B at equilibrium (%)
C=C(O)c1cnc(N(C)C)nc1: CC(=O)c1cnc(N(C)C)nc1, -55.2, -57.6, >99
C=C(O)c1cnc(N)nc1: CC(=O)c1cnc(N)nc1, -53.8, -56.6, >99
CC(=O)C1C=NC(=N)N=C1: CC(=O)c1cnc(N)nc1, -158.9, -159.3, >99
C=C(O)C1C=NC(=N)N=C1: CC(=O)c1cnc(N)nc1, -206.3, -208.4, >99
C=C(O)c1cnc(=N)[nH]c1: CC(=O)c1cnc(N)nc1, -119.8, -122.3, >99
C=C(O)c1cnc(O)nc1: CC(=O)c1cnc(O)nc1, -50.3, -52.0, >99
CC(=O)c1cnc(=O)[nH]c1: CC(=O)c1cnc(O)nc1, -6.5, -5.8, 91
CC(=O)C1C=NC(=O)N=C1: CC(=O)c1cnc(O)nc1, -117.4, -115.9, >99
C=C(O)c1cnc(=O)[nH]c1: CC(=O)c1cnc(O)nc1, -57.7, -58.3, >99
C=C(O)c1ncc(-c2ccccc2)cn1: CC(=O)c1ncc(-c2ccccc2)cn1, -15.2, -19.0, >99
C=C(O)c1ncc(C#N)cn1: CC(=O)c1ncc(C#N)cn1, -12.7, -16.7, >99
C=C(O)c1ncc(C(C)(C)C)cn1: CC(=O)c1ncc(C(C)(C)C)cn1, -15.9, -19.9, >99
C=C(O)c1ncc(C(C)C)cn1: CC(=O)c1ncc(C(C)C)cn1, -16.0, -19.9, >99
CC(C)=c1cnc(=C(C)O)nc1: CC(=O)c1ncc(C(C)C)cn1, -68.5, -67.7, >99
C=C(O)c1ncc(CO)cn1: CC(=O)c1ncc(CO)cn1, -15.1, -19.0, >99
C=C(O)c1ncc(Cc2ccccc2)cn1: CC(=O)c1ncc(Cc2ccccc2)cn1, -15.6, -19.5, >99
CC(O)=c1ncc(=Cc2ccccc2)cn1: CC(=O)c1ncc(Cc2ccccc2)cn1, -61.0, -64.2, >99
C=C(O)c1ncc(Cl)cn1: CC(=O)c1ncc(Cl)cn1, -16.1, -20.0, >99
C=C(O)c1ncc(N(C)C)cn1: CC(=O)c1ncc(N(C)C)cn1, -20.4, -24.3, >99
C=C(O)c1ncc(S(C)(=O)=O)cn1: CC(=O)c1ncc(S(C)(=O)=O)cn1, -12.1, -16.0, >99